Molecules relaxed and distorted: calculated positions (Å); atoms in the order of the SMILES, hydrogens last

C=CO[C@@H](/C=C\Cc1ccccc1)CCO

9.283 eV higher:
atom x y z
C1 3.339 1.612 -0.358
C2 3.122 1.891 1.019
O3 2.121 1.758 1.637
C4 1.042 1.050 1.126
C5 1.356 -0.472 1.085
C6 0.863 -1.312 0.176
C7 0.492 -0.815 -1.127
C8 -0.877 -1.679 -1.519
C9 -1.737 -1.803 -0.314
C10 -3.068 -2.337 -0.652
C11 -3.297 -2.986 -2.107
C12 -2.455 -2.810 -3.109
C13 -1.189 -2.019 -2.845
C14 -0.280 1.269 2.135
C15 -0.448 2.816 2.158
O16 -0.569 3.619 1.210
H17 4.356 1.975 -0.739
H18 2.587 0.825 -0.771
H19 3.810 2.642 1.497
H20 0.763 1.333 0.246
H21 1.802 -0.782 2.141
H22 1.169 -2.236 0.209
H23 1.042 -1.232 -1.840
H24 0.386 0.190 -1.298
H25 -1.709 -1.399 0.547
H26 -3.719 -2.668 0.107
H27 -4.219 -3.425 -2.183
H28 -2.638 -3.124 -3.854
H29 -0.358 -1.894 -3.462
H30 -1.054 0.815 1.669
H31 -0.132 0.836 3.052
H32 -1.380 2.905 2.889
H33 0.323 3.205 2.898
H34 0.335 3.620 0.745

Relaxed:
atom x y z
C1 3.364 1.618 -0.247
C2 3.152 1.994 1.015
O3 2.060 1.776 1.787
C4 0.972 1.055 1.191
C5 1.291 -0.408 1.130
C6 1.051 -1.239 0.114
C7 0.440 -0.891 -1.210
C8 -0.860 -1.619 -1.472
C9 -1.810 -1.780 -0.463
C10 -3.019 -2.415 -0.721
C11 -3.296 -2.903 -1.994
C12 -2.353 -2.753 -3.005
C13 -1.145 -2.117 -2.742
C14 -0.245 1.324 2.061
C15 -0.492 2.807 2.291
O16 -0.589 3.534 1.074
H17 4.294 1.904 -0.712
H18 2.668 1.028 -0.820
H19 3.888 2.561 1.567
H20 0.794 1.467 0.196
H21 1.740 -0.800 2.036
H22 1.309 -2.285 0.244
H23 1.144 -1.149 -2.005
H24 0.263 0.183 -1.285
H25 -1.596 -1.411 0.532
H26 -3.745 -2.530 0.072
H27 -4.235 -3.399 -2.194
H28 -2.557 -3.134 -3.996
H29 -0.414 -2.005 -3.533
H30 -1.108 0.878 1.564
H31 -0.119 0.826 3.026
H32 -1.444 2.942 2.802
H33 0.293 3.221 2.924
H34 0.303 3.722 0.774

N#CCC/C(CC(=O)O)=N\O

Relaxed:
atom x y z
N1 1.974 -2.324 1.026
C2 1.189 -2.219 0.184
C3 0.197 -2.009 -0.871
C4 -0.082 -0.513 -1.080
C5 -0.637 0.122 0.162
C6 0.236 0.954 1.048
C7 0.707 2.213 0.369
O8 0.527 2.501 -0.786
O9 1.382 3.001 1.223
N10 -1.840 -0.028 0.565
O11 -2.572 -0.849 -0.309
H12 0.576 -2.453 -1.791
H13 -0.721 -2.526 -0.598
H14 -0.806 -0.410 -1.885
H15 0.829 0.000 -1.375
H16 1.122 0.389 1.352
H17 -0.300 1.223 1.956
H18 1.663 3.775 0.719
H19 -3.444 -0.845 0.092

3.431 eV higher:
atom x y z
N1 1.995 -2.437 1.008
C2 1.273 -2.208 0.148
C3 0.187 -2.129 -0.871
C4 -0.147 -0.510 -1.155
C5 -0.645 0.058 0.232
C6 0.287 0.889 0.975
C7 0.722 2.157 0.383
O8 0.575 2.568 -0.763
O9 1.480 2.879 1.224
N10 -1.760 -0.134 0.583
O11 -2.561 -0.817 -0.316
H12 0.502 -2.482 -1.807
H13 -0.664 -2.517 -0.637
H14 -0.705 -0.235 -1.891
H15 0.914 0.016 -1.322
H16 1.051 0.468 1.174
H17 -0.219 1.167 1.918
H18 1.648 3.859 0.778
H19 -3.499 -0.862 0.142

CC/C=C\C(=O)OC[Si](C)(C)C

Relaxed:
atom x y z
C1 -0.379 -1.366 -3.692
C2 0.868 -0.491 -3.545
C3 0.489 0.922 -3.233
C4 0.431 1.512 -2.033
C5 0.757 0.852 -0.754
O6 0.990 -0.324 -0.580
O7 0.747 1.744 0.245
C8 1.049 1.199 1.552
Si9 -0.268 0.004 2.247
C10 -1.810 0.107 1.203
C11 -0.638 0.599 3.982
C12 0.393 -1.736 2.324
H13 -1.052 -0.968 -4.452
H14 -0.106 -2.380 -3.977
H15 -0.918 -1.409 -2.747
H16 1.503 -0.895 -2.763
H17 1.426 -0.499 -4.482
H18 0.196 1.531 -4.082
H19 0.130 2.546 -1.953
H20 2.026 0.714 1.513
H21 1.132 2.083 2.183
H22 -2.131 1.142 1.071
H23 -1.650 -0.327 0.216
H24 -2.626 -0.438 1.682
H25 0.266 0.623 4.592
H26 -1.351 -0.062 4.478
H27 -1.064 1.603 3.976
H28 0.646 -2.090 1.326
H29 1.291 -1.787 2.942
H30 -0.345 -2.411 2.759

0.427 eV higher:
atom x y z
C1 -0.372 -1.349 -3.665
C2 0.897 -0.512 -3.551
C3 0.472 0.911 -3.219
C4 0.410 1.502 -2.013
C5 0.759 0.860 -0.776
O6 1.035 -0.315 -0.588
O7 0.738 1.756 0.224
C8 1.038 1.178 1.570
Si9 -0.271 -0.012 2.235
C10 -1.783 0.102 1.189
C11 -0.634 0.576 3.982
C12 0.432 -1.752 2.316
H13 -1.044 -0.964 -4.461
H14 -0.109 -2.403 -3.967
H15 -0.946 -1.394 -2.741
H16 1.504 -0.876 -2.751
H17 1.456 -0.471 -4.463
H18 0.233 1.522 -4.105
H19 0.139 2.529 -1.941
H20 2.016 0.753 1.520
H21 1.136 2.111 2.186
H22 -2.140 1.107 1.062
H23 -1.682 -0.291 0.195
H24 -2.656 -0.455 1.702
H25 0.231 0.616 4.542
H26 -1.342 -0.066 4.483
H27 -1.039 1.590 3.978
H28 0.645 -2.081 1.344
H29 1.291 -1.797 2.956
H30 -0.333 -2.459 2.764

CC#CC[C@@H](F)[S@](C)=O

7.565 eV higher:
atom x y z
C1 0.635 -3.173 -2.465
C2 0.911 -2.306 -1.334
C3 0.846 -1.095 -0.708
C4 1.100 -0.301 0.148
C5 -0.356 0.583 0.574
F6 -1.015 -0.303 1.298
S7 0.065 2.095 1.501
C8 -1.691 2.584 1.785
O9 0.930 2.972 0.880
H10 1.395 -4.008 -2.300
H11 -0.442 -3.503 -2.426
H12 0.901 -2.838 -3.338
H13 1.589 0.565 -0.336
H14 1.677 -0.477 1.312
H15 -0.767 0.992 -0.106
H16 -1.846 2.605 0.793
H17 -1.408 3.398 2.398
H18 -2.089 1.722 2.129

Relaxed:
atom x y z
C1 0.579 -3.152 -2.438
C2 0.772 -2.072 -1.474
C3 0.944 -1.183 -0.680
C4 1.120 -0.094 0.277
C5 -0.199 0.548 0.646
F6 -0.981 -0.317 1.379
S7 0.118 2.028 1.676
C8 -1.598 2.538 1.761
O9 0.817 2.972 0.770
H10 1.243 -3.986 -2.217
H11 -0.445 -3.517 -2.406
H12 0.789 -2.808 -3.448
H13 1.756 0.687 -0.144
H14 1.598 -0.456 1.189
H15 -0.756 0.873 -0.234
H16 -1.950 2.733 0.750
H17 -1.627 3.450 2.353
H18 -2.180 1.755 2.243